# Isomers (computed, gas phase, 298.15 K)

## C6H12N2OS (±1.9 kJ/mol)

isomer: ΔH relative to the lowest isomer listed (kJ/mol)
- C[C@@H]1N[C@H](/C=N/O)CCS1: 0.0
- CO[C@@]12S[C@@H]1CC[C@H]2NN: 25.3

## C14H16BBrF4N2O2 (±1.4 kJ/mol)

- C=C[C@@]1(N(C)c2ccccc2B(O)O)C[C@](F)(Br)N[C@@H]1C(F)(F)F: 30.2
- C=C[C@@]1(N(C)c2ccccc2B(O)O)C[C@@](F)(Br)N[C@@H]1C(F)(F)F: 20.0
- C=C[C@@]1(N(C)c2ccccc2B(O)O)C[C@@](F)(Br)N[C@H]1C(F)(F)F: 43.3
- C=C[C@@]1(N(C)c2ccccc2B(O)O)C[C@](F)(Br)N[C@H]1C(F)(F)F: 0.0

## C14H19N3O2 (±3 kJ/mol)

- C=C[C@@H]1CCCO[C@H]1C(=O)c1ccc(NN)c(N)c1: 233.3
- O=C(O[C@@H]1CCc2ccnnc2C1)[C@@H]1CCCCN1: 116.3
- O=C(C[C@@H]1CCCc2ncncc21)[C@@H]1CCNCO1: 112.1
- CC(=O)N[C@@H]1C[C@@H](C)[C@@H]1/C=C\n1ncc2c1OCC2: 272.5
- O=C(Nc1cccnc1)N[C@@H]1C[C@H]2CCCC[C@H]2O1: 0.0
- O=C(Nc1ncccn1)[C@@H]1CC[C@H]2CCOC[C@@H]2C1: 18.8

## C12H23N (±1 kJ/mol)

- CC(C)[C@@H]1C[C@@H]2CCC[C@H]2[C@@H](N)C1: 6.8
- CC(C)[C@@H]1C[C@@H]2CCC[C@@H]2[C@@H](N)C1: 5.7
- CC(C)[C@@H]1C[C@@H]2CCC[C@@H]2[C@H](N)C1: 4.4
- CC(C)[C@@H]1C[C@@H]2CCC[C@H]2[C@H](N)C1: 0.0

## C8H12Si (±1.7 kJ/mol)

- [SiH3]CCc1ccccc1: 15.7
- CCc1ccc([SiH3])cc1: 10.7
- C=C[C@H]1C=C[C@@H]([SiH3])C=C1: 164.0
- Cc1ccc(C[SiH3])cc1: 0.0

## C9H16ClNO (±2 kJ/mol)

- C=C[C@@]1(Cl)CCCN[C@H]1OCC: 108.7
- CC(C)(C)[C@@H]1CCN(Cl)C(=O)C1: 77.5
- CO[C@@]1(C)CC[C@@H]2CN[C@@H](Cl)[C@@H]21: 53.8
- CN(CC1CCC1)C(=O)CCCl: 88.2
- N[C@@]12CCCC[C@H]1OCC[C@H]2Cl: 0.0
- ClCO[C@@H]1C[C@H]2CCC[C@@H]2CN1: 52.5